# Conformers, computed (isolated molecules, atoms numbered as in the SMILES, hydrogens last, ±0.4 kJ/mol)

## CC[C@H](O)C(=O)COC(C)=O

conformer,shape,ΔE (kJ/mol)
1,C1-C2-C3-O4 66°; C2-C3-O4-H18 -122°; C2-C3-C5-O6 120°; C3-C5-C7-O8 -178°; C5-C7-O8-C9 -76°; hydrogen bond O4-H···O6 2.01 Å,0.00
2,C1-C2-C3-O4 63°; C2-C3-O4-H18 -129°; C2-C3-C5-O6 124°; C3-C5-C7-O8 -164°; C5-C7-O8-C9 68°; hydrogen bond O4-H···O6 2.02 Å,1.31
3,C1-C2-C3-O4 -58°; C2-C3-O4-H18 -131°; C2-C3-C5-O6 126°; C3-C5-C7-O8 -162°; C5-C7-O8-C9 68°; hydrogen bond O4-H···O6 2.01 Å,1.79
4,C1-C2-C3-O4 -60°; C2-C3-O4-H18 -77°; C2-C3-C5-O6 -20°; C3-C5-C7-O8 -136°; C5-C7-O8-C9 60°; hydrogen bond O4-H···O11 2.07 Å,8.67
5,C1-C2-C3-O4 -154°; C2-C3-O4-H18 -132°; C2-C3-C5-O6 125°; C3-C5-C7-O8 -169°; C5-C7-O8-C9 71°; hydrogen bond O4-H···O6 1.98 Å,9.98

## C#CC(=O)[C@]1(O)CC[C@H](SCc2ncn(CN)n2)C1

conformer,shape,ΔE (kJ/mol)
1,C2-C3-C5-O6 176°; C3-C5-O6-H21 7°; C8-C9-S10-C11 -178°; C9-S10-C11-C12 -51°; S10-C11-C12-N13 -74°; hydrogen bond O6-H···O4 1.99 Å,0.00
2,C2-C3-C5-O6 175°; C3-C5-O6-H21 6°; C8-C9-S10-C11 155°; C9-S10-C11-C12 47°; S10-C11-C12-N13 -98°; hydrogen bond O6-H···O4 1.99 Å,4.21
3,C2-C3-C5-O6 172°; C3-C5-O6-H21 14°; C8-C9-S10-C11 -47°; C9-S10-C11-C12 -71°; S10-C11-C12-N13 107°; hydrogen bond O6-H···O4 2.02 Å,5.53
4,C2-C3-C5-O6 178°; C3-C5-O6-H21 7°; C8-C9-S10-C11 66°; C9-S10-C11-C12 56°; S10-C11-C12-N13 86°; hydrogen bond O6-H···O4 1.98 Å,7.33
5,C2-C3-C5-O6 -179°; C3-C5-O6-H21 -1°; C8-C9-S10-C11 -180°; C9-S10-C11-C12 -57°; S10-C11-C12-N13 -76°; hydrogen bond O6-H···O4 1.98 Å,10.57

## C#CC(=O)[C@]1(O)CC[C@@H](SCc2ncn(CN)n2)C1

conformer,shape,ΔE (kJ/mol)
1,C2-C3-C5-O6 -17°; C3-C5-O6-H21 86°; C8-C9-S10-C11 61°; C9-S10-C11-C12 95°; S10-C11-C12-N13 -91°; hydrogen bond O6-H···N13 1.90 Å,0.00
2,C2-C3-C5-O6 -174°; C3-C5-O6-H21 -10°; C8-C9-S10-C11 -61°; C9-S10-C11-C12 -64°; S10-C11-C12-N13 83°; hydrogen bond O6-H···O4 2.00 Å,4.67
3,C2-C3-C5-O6 -174°; C3-C5-O6-H21 -10°; C8-C9-S10-C11 -66°; C9-S10-C11-C12 -68°; S10-C11-C12-N13 79°; hydrogen bond O6-H···O4 2.00 Å,13.43
4,C2-C3-C5-O6 -174°; C3-C5-O6-H21 -9°; C8-C9-S10-C11 -179°; C9-S10-C11-C12 165°; S10-C11-C12-N13 -92°; hydrogen bond O6-H···O4 2.00 Å,14.23
5,C2-C3-C5-O6 -37°; C3-C5-O6-H21 135°; C8-C9-S10-C11 173°; C9-S10-C11-C12 -105°; S10-C11-C12-N13 -130°; hydrogen bond O6-H···N18 1.83 Å,16.70

## C1CC[C@H]2CCCNC[C@H]2OC1

conformer,shape,ΔE (kJ/mol)
1,differs in other angles,0.00
2,differs in other angles,1.98
3,differs in other angles,10.79
4,differs in other angles,11.04
5,differs in other angles,19.36

## O=C(NCCc1ccccc1)c1cccc(Br)c1

conformer,shape,ΔE (kJ/mol)
1,O1-C2-N3-C4 -11°; C2-N3-C4-C5 -79°; N3-C4-C5-C6 -57°; C4-C5-C6-C7 -80°; O1-C2-C12-C13 -29°,0.00
2,O1-C2-N3-C4 -7°; C2-N3-C4-C5 -76°; N3-C4-C5-C6 -56°; C4-C5-C6-C7 96°; O1-C2-C12-C13 19°,1.22
3,O1-C2-N3-C4 8°; C2-N3-C4-C5 75°; N3-C4-C5-C6 58°; C4-C5-C6-C7 82°; O1-C2-C12-C13 159°,1.56
4,O1-C2-N3-C4 10°; C2-N3-C4-C5 85°; N3-C4-C5-C6 58°; C4-C5-C6-C7 -94°; O1-C2-C12-C13 -8°,2.09
5,O1-C2-N3-C4 -3°; C2-N3-C4-C5 -78°; N3-C4-C5-C6 177°; C4-C5-C6-C7 98°; O1-C2-C12-C13 23°,5.97

## S[C@H]1CCC=C1Br

conformer,shape,ΔE (kJ/mol)
1,H8-S1-C2-C3 -168°,0.00
2,H8-S1-C2-C3 -62°,1.75
3,H8-S1-C2-C3 177°,2.56
4,H8-S1-C2-C3 73°,4.00
5,H8-S1-C2-C3 -60°,4.21